Calculated isomers of C12H9F3O3 (gas phase, 298.15 K, ±0.8 kcal/mol)

isomer: enthalpy above the lowest of these (kcal/mol)
O=C(CC(=O)[C@H]1CO1)c1ccc(C(F)(F)F)cc1: 25.8
COc1ccc(-c2ccc(OC(F)(F)F)o2)cc1: 20.5
O=CC(=O)CCC(=O)c1ccc(C(F)(F)F)cc1: 4.7
CC(=O)CC(=O)C(=O)c1ccc(C(F)(F)F)cc1: 0.0